Conformers (computed, isolated molecules, atoms numbered as in the SMILES, hydrogens last, from a machine-learned potential, ±0.1 kcal/mol):

O=C(O)c1cnc(C(F)(F)F)cn1:

conformer: shape, relative energy (kcal/mol)
1: O1-C2-O3-H14 180°; O1-C2-C4-C5 1°; N6-C7-C8-F9 -59°; hydrogen bond O3-H···N13 2.04 Å, 0.00
2: O1-C2-O3-H14 -180°; O1-C2-C4-C5 -1°; N6-C7-C8-F9 128°; hydrogen bond O3-H···N13 2.04 Å, 0.81
3: O1-C2-O3-H14 0°; O1-C2-C4-C5 -1°; N6-C7-C8-F9 -179°, 1.90
4: O1-C2-O3-H14 0°; O1-C2-C4-C5 179°; N6-C7-C8-F9 -109°, 3.67

O=C(O)c1cnc(CO)cn1:

1: O1-C2-O3-H12 -180°; O1-C2-C4-C5 -1°; N6-C7-C8-O9 5°; C7-C8-O9-H16 -6°; hydrogen bond O3-H···N11 2.03 Å; hydrogen bond O9-H···N6 2.02 Å, 0.00
2: O1-C2-O3-H12 180°; O1-C2-C4-C5 0°; N6-C7-C8-O9 -180°; C7-C8-O9-H16 179°; hydrogen bond O3-H···N11 2.02 Å, 0.49
3: O1-C2-O3-H12 0°; O1-C2-C4-C5 0°; N6-C7-C8-O9 0°; C7-C8-O9-H16 0°; hydrogen bond O9-H···N6 2.02 Å, 2.15

O=C(O)c1cnc(Cl)cn1:

1: O1-C2-O3-H11 -180°; O1-C2-C4-C5 0°; hydrogen bond O3-H···N10 2.04 Å, 0.00
2: O1-C2-O3-H11 0°; O1-C2-C4-C5 -1°, 1.89
3: O1-C2-O3-H11 0°; O1-C2-C4-C5 -180°, 2.86